Relaxed molecules, calculated positions (Å). Atoms in no particular order

26
C8H15BrO2
H 1.904 -1.606 -0.373
H 2.437 0.398 4.462
H -2.592 -0.193 -2.907
H -3.239 -0.986 -1.469
H 1.062 0.738 -0.398
O 2.862 0.221 3.614
H -3.729 0.664 -1.864
C -0.626 -0.506 -0.857
H 3.223 -1.499 1.654
H -0.826 1.700 -2.623
Br 0.157 -1.040 -2.588
C -1.245 1.846 -1.627
H 0.828 -1.981 0.967
H -2.101 0.706 -0.036
H -2.077 2.544 -1.710
C -2.892 -0.033 -1.871
C 1.925 -0.356 2.834
H 0.002 0.365 0.961
C 2.478 -0.718 1.483
C -1.734 0.522 -1.054
H -0.484 2.307 -1.000
O 0.801 -0.555 3.216
C 0.485 -0.059 0.075
C 1.413 -1.185 0.504
H -1.063 -1.436 -0.493
H 3.029 0.142 1.100

Bonds of each atom but hydrogen, with their lengths:
O6: H2 0.965, C17 1.349
C8: Br11 1.973, C20 1.524, C23 1.517, H25 1.090
Br11: C8 1.973
C12: H10 1.090, H15 1.089, C20 1.523, H21 1.088
C16: H3 1.090, H4 1.091, H7 1.089, C20 1.522
C17: O6 1.349, C19 1.504, O22 1.204
C19: H9 1.093, C17 1.504, C24 1.520, H26 1.091
C20: C8 1.524, C12 1.523, H14 1.098, C16 1.522
O22: C17 1.204
C23: H5 1.092, C8 1.517, H18 1.095, C24 1.521
C24: H1 1.090, H13 1.091, C19 1.520, C23 1.521

Double bond: C17=O22

C8 [C@@H]: H25, Br11, C23 clockwise seen from C20

SMILES: CC(C)[C@@H](Br)CCCC(=O)O

Atoms in the order of the SMILES: C12, C20, C16, C8, Br11, C23, C24, C19, C17, O22, O6

---

25
C10H10ClNO3
H 3.666 -0.910 1.045
C -1.509 0.009 0.922
O 2.628 0.533 -1.572
Cl -4.742 2.237 1.668
C 2.543 -0.255 -0.659
C 3.732 -0.923 -0.041
H -1.264 2.140 -1.700
N 0.149 0.078 -0.874
H -3.065 0.064 2.404
H 0.588 0.732 -1.513
O 1.490 -2.812 0.755
C -3.308 1.601 0.936
C -1.657 1.684 -0.800
O 0.127 -2.558 -0.991
H -0.203 -1.768 -1.460
H 4.633 -0.427 -0.385
C -2.810 2.188 -0.221
H 1.162 -0.250 0.961
H -1.031 -0.849 1.372
H -3.317 3.035 -0.657
C 0.945 -2.103 -0.045
C -2.665 0.516 1.508
H 3.749 -1.972 -0.337
C -0.994 0.593 -0.234
C 1.153 -0.582 -0.083

Bonds of each atom but hydrogen, with their lengths:
C2: H19 1.080, C22 1.392, C24 1.394
O3: C5 1.209
Cl4: C12 1.731
C5: O3 1.209, C6 1.497, C25 1.540
C6: H1 1.088, C5 1.497, H16 1.085, H23 1.090
N8: H10 1.014, C24 1.408, C25 1.439
O11: C21 1.200
C12: Cl4 1.731, C17 1.390, C22 1.385
C13: H7 1.083, C17 1.385, C24 1.396
O14: H15 0.976, C21 1.331
C17: C12 1.390, C13 1.385, H20 1.079
C21: O11 1.200, O14 1.331, C25 1.536
C22: C2 1.392, H9 1.080, C12 1.385
C24: C2 1.394, N8 1.408, C13 1.396
C25: C5 1.540, N8 1.439, H18 1.096, C21 1.536

Double bonds: O3=C5, O11=C21
Aromatic bonds: C2:C22, C2:C24, C12:C17, C12:C22, C13:C17, C13:C24

C25 [C@@H]: H18, N8, C21 clockwise seen from C5

SMILES: CC(=O)[C@@H](Nc1ccc(Cl)cc1)C(=O)O

Atoms in the order of the SMILES: C6, C5, O3, C25, N8, C24, C13, C17, C12, Cl4, C22, C2, C21, O11, O14

---

22
C6H11NO3S
H 0.795 -0.078 1.035
H -1.888 -3.275 1.813
N 0.859 0.009 -1.048
H 0.189 2.432 2.227
C -0.287 -2.175 -0.621
O -0.907 -1.298 1.550
C 0.386 -1.223 -1.330
H 1.454 0.268 -3.031
H -0.457 -3.091 -1.164
H 0.621 -1.514 -2.347
H 0.639 1.677 -2.315
C 1.337 0.862 -2.130
H 2.304 1.284 -1.858
H 1.437 1.446 0.322
O -1.504 -3.355 0.932
C 0.707 0.641 0.229
C -0.884 -2.171 0.701
C -0.741 1.885 2.089
O -0.785 2.726 -0.423
H -0.766 0.968 2.673
S -0.923 1.464 0.353
H -1.585 2.522 2.341

Bonds of each atom but hydrogen, with their lengths:
N3: C7 1.349, C12 1.458, C16 1.433
C5: C7 1.365, H9 1.078, C17 1.451
O6: C17 1.218
C7: N3 1.349, C5 1.365, H10 1.084
C12: N3 1.458, H8 1.086, H11 1.089, H13 1.090
O15: H2 0.964, C17 1.356
C16: H1 1.084, N3 1.433, H14 1.091, S21 1.830
C17: C5 1.451, O6 1.218, O15 1.356
C18: H4 1.088, H20 1.087, S21 1.796, H22 1.087
O19: S21 1.488
S21: C16 1.830, C18 1.796, O19 1.488

Double bonds: C5=C7, O6=C17, O19=S21

C7=C5 Z: N3 and C17 on the same side

SMILES: CN(/C=C\C(=O)O)C[S@@](C)=O

Atoms in the order of the SMILES: C12, N3, C7, C5, C17, O6, O15, C16, S21, C18, O19

---

31
C12H15NO3
C -0.033 -2.243 -0.398
H -0.108 -3.222 0.067
H -4.312 3.808 -0.386
C 5.040 0.253 0.976
H -0.155 -2.333 -1.475
H 3.620 0.501 -1.325
O -1.153 -1.514 0.142
C 1.858 -1.818 1.192
C -5.004 3.013 -0.125
H -1.682 0.563 -2.142
C 1.924 -0.752 -0.954
O -4.289 1.881 0.386
C 3.719 -0.376 0.630
H 5.192 0.284 2.053
O -3.253 1.756 -1.594
H -5.665 3.324 0.676
C 3.065 -1.216 1.530
H 1.366 -2.471 1.903
H -5.573 2.732 -1.007
H 5.864 -0.315 0.540
H 1.464 -0.557 -1.914
H 5.102 1.269 0.591
N -1.159 -0.215 -1.749
C -3.426 1.332 -0.479
C 1.274 -1.594 -0.053
H -2.394 0.434 1.140
C -1.630 -0.499 -0.612
H 3.504 -1.401 2.501
C 3.130 -0.154 -0.614
H -3.525 -0.611 0.343
C -2.758 0.142 0.155

Bonds of each atom but hydrogen, with their lengths:
C1: H2 1.086, H5 1.088, O7 1.441, C25 1.499
C4: C13 1.503, H14 1.088, H20 1.092, H22 1.088
O7: C1 1.441, C27 1.351
C8: C17 1.391, H18 1.084, C25 1.393
C9: H3 1.086, O12 1.433, H16 1.084, H19 1.087
C11: H21 1.082, C25 1.394, C29 1.388
O12: C9 1.433, C24 1.340
C13: C4 1.503, C17 1.394, C29 1.394
O15: C24 1.205
C17: C8 1.391, C13 1.394, H28 1.082
N23: H10 1.016, C27 1.263
C24: O12 1.340, O15 1.205, C31 1.505
C25: C1 1.499, C8 1.393, C11 1.394
C27: O7 1.351, N23 1.263, C31 1.507
C29: H6 1.084, C11 1.388, C13 1.394
C31: C24 1.505, H26 1.090, C27 1.507, H30 1.091

Double bonds: O15=C24, N23=C27
Aromatic bonds: C8:C17, C8:C25, C11:C25, C11:C29, C13:C17, C13:C29

SMILES: COC(=O)CC(=N)OCc1ccc(C)cc1

Atoms in the order of the SMILES: C9, O12, C24, O15, C31, C27, N23, O7, C1, C25, C8, C17, C13, C4, C29, C11